## Conformers, computed (isolated molecules, atoms numbered as in the SMILES, hydrogens last, machine-learned potential, ±0.1 kcal/mol)

### C#CCC(=O)Nc1c[nH]c(C(F)(F)OC(F)(F)F)n1

{"conformer": "1", "shape": "C2-C3-C4-O5 -178°; C3-C4-N6-C7 179°; C4-N6-C7-C8 0°; N9-C10-C11-F12 -112°; C10-C11-O14-C15 163°", "relative_energy_kcal_per_mol": 0.00}
{"conformer": "2", "shape": "C2-C3-C4-O5 -179°; C3-C4-N6-C7 180°; C4-N6-C7-C8 1°; N9-C10-C11-F12 -153°; C10-C11-O14-C15 47°", "relative_energy_kcal_per_mol": 0.56}
{"conformer": "3", "shape": "C2-C3-C4-O5 177°; C3-C4-N6-C7 -179°; C4-N6-C7-C8 -1°; N9-C10-C11-F12 -154°; C10-C11-O14-C15 47°", "relative_energy_kcal_per_mol": 0.56}
{"conformer": "4", "shape": "C2-C3-C4-O5 177°; C3-C4-N6-C7 -179°; C4-N6-C7-C8 -1°; N9-C10-C11-F12 12°; C10-C11-O14-C15 164°", "relative_energy_kcal_per_mol": 0.57}

### Cc1cc(P(C)C)c2cnncc2c1

{"conformer": "1", "shape": "C3-C4-P5-C6 -105°", "relative_energy_kcal_per_mol": 0.00}
{"conformer": "2", "shape": "C3-C4-P5-C6 -127°", "relative_energy_kcal_per_mol": 2.28}

### N#CC/N=C/C=C\N

{"conformer": "1", "shape": "C2-C3-N4-C5 -122°; N4-C5-C6-C7 -2°; C6-C7-N8-H14 -3°; hydrogen bond N8-H···N4 1.99 Å", "relative_energy_kcal_per_mol": 0.00}
{"conformer": "2", "shape": "C2-C3-N4-C5 -118°; N4-C5-C6-C7 180°; C6-C7-N8-H14 160°", "relative_energy_kcal_per_mol": 6.64}

### N#CC/N=C\C=C/N

{"conformer": "1", "shape": "C2-C3-N4-C5 -70°; N4-C5-C6-C7 179°; C6-C7-N8-H14 -162°", "relative_energy_kcal_per_mol": 0.00}
{"conformer": "2", "shape": "C2-C3-N4-C5 -72°; N4-C5-C6-C7 -175°; C6-C7-N8-H14 165°", "relative_energy_kcal_per_mol": 0.12}
{"conformer": "3", "shape": "C2-C3-N4-C5 -176°; N4-C5-C6-C7 178°; C6-C7-N8-H14 -164°", "relative_energy_kcal_per_mol": 0.60}